Calculated positions (Å), molecules relaxed and distorted. Atoms in the order of the SMILES, hydrogens last

## Brc1ccc(-c2cccs2)cc1

Relaxed:
atom x y z
Br1 3.949 -2.495 1.797
C2 2.446 -1.590 1.100
C3 1.486 -2.300 0.393
C4 0.382 -1.626 -0.113
C5 0.220 -0.251 0.074
C6 -0.945 0.460 -0.459
C7 -1.255 1.794 -0.353
C8 -2.471 2.141 -0.995
C9 -3.073 1.067 -1.583
S10 -2.166 -0.364 -1.358
C11 1.207 0.436 0.791
C12 2.315 -0.223 1.303
H13 1.596 -3.363 0.241
H14 -0.362 -2.189 -0.662
H15 -0.636 2.508 0.168
H16 -2.878 3.139 -1.019
H17 -3.997 1.038 -2.135
H18 1.114 1.500 0.954
H19 3.068 0.319 1.855

3.649 eV higher:
atom x y z
Br1 3.934 -2.551 1.768
C2 2.374 -1.514 1.040
C3 1.417 -2.261 0.361
C4 0.222 -1.639 -0.056
C5 0.187 -0.244 0.053
C6 -0.970 0.466 -0.532
C7 -1.267 1.857 -0.360
C8 -2.491 2.172 -1.039
C9 -3.163 0.970 -1.515
S10 -2.380 -0.359 -1.309
C11 1.239 0.438 0.758
C12 2.266 -0.304 1.173
H13 1.730 -3.455 0.373
H14 -0.438 -2.095 -0.754
H15 -0.604 2.533 0.152
H16 -2.863 3.270 -0.977
H17 -3.905 0.990 -2.103
H18 1.048 1.495 0.962
H19 3.135 0.290 1.916

## FC(F)(F)/C=C/C=N\C1CCC1

0.519 eV higher:
atom x y z
F1 -2.887 -3.692 -0.965
C2 -1.836 -3.377 -0.281
F3 -1.691 -4.242 0.736
F4 -0.748 -3.451 -1.036
C5 -2.010 -1.969 0.303
C6 -1.219 -0.961 0.060
C7 -1.484 0.362 0.691
N8 -0.734 1.388 0.549
C9 0.465 1.352 -0.282
C10 1.235 2.671 -0.404
C11 2.581 1.853 -0.266
C12 1.762 0.765 0.445
H13 -2.905 -1.864 0.987
H14 -0.357 -1.067 -0.519
H15 -2.344 0.430 1.336
H16 0.270 0.898 -1.200
H17 1.068 3.254 -1.316
H18 1.053 3.296 0.434
H19 2.913 1.538 -1.280
H20 3.340 2.319 0.250
H21 1.969 -0.280 0.216
H22 1.687 0.854 1.462

Relaxed:
atom x y z
F1 -2.898 -3.716 -0.969
C2 -1.840 -3.347 -0.236
F3 -1.701 -4.262 0.732
F4 -0.763 -3.427 -1.019
C5 -2.037 -1.985 0.338
C6 -1.213 -0.964 0.097
C7 -1.455 0.352 0.694
N8 -0.743 1.403 0.566
C9 0.455 1.348 -0.244
C10 1.227 2.667 -0.417
C11 2.540 1.862 -0.292
C12 1.726 0.748 0.401
H13 -2.907 -1.884 0.973
H14 -0.351 -1.108 -0.538
H15 -2.340 0.428 1.323
H16 0.263 0.889 -1.218
H17 1.053 3.248 -1.320
H18 1.063 3.292 0.459
H19 2.909 1.540 -1.264
H20 3.355 2.310 0.268
H21 1.966 -0.292 0.186
H22 1.692 0.897 1.480

## C=C(C)CC(=N)[N+](=O)[O-]

0.347 eV higher:
atom x y z
C1 -2.046 0.143 0.329
C2 -0.913 0.382 -0.368
C3 -0.560 1.786 -0.779
C4 0.059 -0.728 -0.788
C5 1.286 -0.673 0.039
N6 2.354 -0.084 -0.225
N7 1.115 -1.347 1.420
O8 0.160 -1.981 1.625
O9 2.106 -1.222 2.177
H10 -2.744 0.841 0.621
H11 -2.268 -0.923 0.609
H12 -1.295 2.504 -0.401
H13 0.437 2.066 -0.330
H14 -0.526 1.886 -1.835
H15 -0.413 -1.671 -0.698
H16 0.341 -0.555 -1.849
H17 3.024 -0.195 0.554

Relaxed:
atom x y z
C1 -2.043 0.076 0.315
C2 -0.937 0.370 -0.370
C3 -0.562 1.768 -0.758
C4 0.029 -0.715 -0.793
C5 1.266 -0.670 0.043
N6 2.343 -0.101 -0.245
N7 1.146 -1.360 1.405
O8 0.138 -2.008 1.620
O9 2.083 -1.221 2.173
H10 -2.731 0.852 0.619
H11 -2.277 -0.942 0.590
H12 -1.285 2.485 -0.376
H13 0.426 2.030 -0.376
H14 -0.514 1.865 -1.844
H15 -0.437 -1.692 -0.712
H16 0.352 -0.549 -1.819
H17 3.002 -0.189 0.531